Deprotonation enthalpies, computed (isolated molecules, 298.15 K, machine-learned potential, ±2 kJ/mol)

**NCCC#CCCl**

| ion formed | atom | deprotonation enthalpy (kJ/mol) |
| --- | --- | --- |
| [NH-]CCC#CCCl | N | 1626 |

**CC(C)(C)C1CCC(S(C)(=O)=O)C1**

| ion formed | atom | deprotonation enthalpy (kJ/mol) |
| --- | --- | --- |
| [CH2-]S(=O)(=O)C1CCC(C(C)(C)C)C1 | C | 1529 |
| CC(C)(C)C1CC[C-](S(C)(=O)=O)C1 | C | 1551 |